Enthalpies of homolysis of S=C(CS)OCCl (calculated, gas phase, 298.15 K, machine-learned potential, ±1.8 kJ/mol):

bond: radicals formed; enthalpy of homolysis (kJ/mol)
C-O: [O]C(=S)CS + [CH2]Cl; 257
C-S: [CH2]C(=S)OCCl + [SH]; 258
C-H: S=C([CH]S)OCCl + [H]; 335
C-Cl: [CH2]OC(=S)CS + [Cl]; 341
C-C: S=[C]OCCl + [CH2]S; 349
S-H: [S]CC(=S)OCCl + [H]; 367
C-O: S=[C]CS + [O]CCl; 384
C-H: S=C(CS)O[CH]Cl + [H]; 410